Calculated reaction enthalpies from bond strengths (isolated molecules, 298.15 K, bond dissociation enthalpies in kJ/mol, machine-learned potential, ±2 kJ/mol):

C=CCCCCC(C)(C)C + ClCl → CC(C)(C)CCCCl + C=CCCl: ΔH -93 kJ/mol
  broken: C-C in C=CCCCCC(C)(C)C 312, Cl-Cl in ClCl 242
  formed: C-Cl in CC(C)(C)CCCCl 357, C-Cl in C=CCCl 290